Bond strengths of O=Cc1cccc(S(=O)(=O)NCC(F)(F)F)c1 (calculated, isolated molecules, 298.15 K, ±3 kJ/mol):

| bond | radicals formed | bond dissociation enthalpy (kJ/mol) |
| --- | --- | --- |
| N-S | O=Cc1cccc([S](=O)=O)c1 + [NH]CC(F)(F)F | 309.5 |
| C-S | O=Cc1c[c]ccc1 + O=[S](=O)NCC(F)(F)F | 352.9 |
| C-H | O=[C]c1cccc(S(=O)(=O)NCC(F)(F)F)c1 + [H] (hydrogen atom) | 382.5 |
| C-N | [NH]S(=O)(=O)c1cccc(C=O)c1 + [CH2]C(F)(F)F | 385.4 |
| C-C | [CH2]NS(=O)(=O)c1cccc(C=O)c1 + F[C](F)F | 390.1 |
| C-H | O=Cc1cccc(S(=O)(=O)N[CH]C(F)(F)F)c1 + [H] (hydrogen atom) | 401.2 |
| C-C | [CH]=O (formyl radical) + O=S(=O)(NCC(F)(F)F)c1c[c]ccc1 | 412.4 |
| N-H | O=Cc1cccc(S(=O)(=O)[N]CC(F)(F)F)c1 + [H] (hydrogen atom) | 427.6 |
| C-H | O=Cc1c[c]cc(S(=O)(=O)NCC(F)(F)F)c1 + [H] (hydrogen atom) | 474.9 |
| C-H | O=Cc1[c]ccc(S(=O)(=O)NCC(F)(F)F)c1 + [H] (hydrogen atom) | 477.1 |
| C-H | O=Cc1[c]c(S(=O)(=O)NCC(F)(F)F)ccc1 + [H] (hydrogen atom) | 480.3 |
| C-H | O=Cc1cc[c]c(S(=O)(=O)NCC(F)(F)F)c1 + [H] (hydrogen atom) | 480.4 |
| C-F | O=Cc1cccc(S(=O)(=O)NC[C](F)F)c1 + [F] (fluorine atom) | 533.2 |